Calculated conformers (isolated molecules, atoms numbered as in the SMILES, hydrogens last, ±0.4 kJ/mol)

**CC(C)(CCO)c1n[nH]nc1C(F)F**

conformer,shape,relative energy (kJ/mol)
1,C1-C2-C4-C5 62°; C2-C4-C5-O6 170°; C4-C5-O6-H25 -64°; C1-C2-C7-N8 18°; N10-C11-C12-F13 132°,0.00
2,C1-C2-C4-C5 -175°; C2-C4-C5-O6 -175°; C4-C5-O6-H25 62°; C1-C2-C7-N8 -95°; N10-C11-C12-F13 -111°,4.79
3,C1-C2-C4-C5 -179°; C2-C4-C5-O6 180°; C4-C5-O6-H25 60°; C1-C2-C7-N8 137°; N10-C11-C12-F13 -109°,5.05
4,C1-C2-C4-C5 -173°; C2-C4-C5-O6 -68°; C4-C5-O6-H25 94°; C1-C2-C7-N8 -46°; N10-C11-C12-F13 122°,5.87
5,C1-C2-C4-C5 179°; C2-C4-C5-O6 179°; C4-C5-O6-H25 180°; C1-C2-C7-N8 -139°; N10-C11-C12-F13 108°,6.07

**O=S(=O)(Nc1cnc2nocc2c1)[C@H]1C[C@@H]1/N=N/C1CC1**

conformer,shape,relative energy (kJ/mol)
1,O1-S2-N4-C5 173°; S2-N4-C5-C6 -114°; O1-S2-C14-C15 99°; C15-C16-N17-N18 151°; N17-N18-C19-C20 -148°,0.00
2,O1-S2-N4-C5 -165°; S2-N4-C5-C6 -72°; O1-S2-C14-C15 -22°; C15-C16-N17-N18 158°; N17-N18-C19-C20 146°,10.17
3,O1-S2-N4-C5 64°; S2-N4-C5-C6 112°; O1-S2-C14-C15 103°; C15-C16-N17-N18 -63°; N17-N18-C19-C20 -150°,11.07
4,O1-S2-N4-C5 43°; S2-N4-C5-C6 -79°; O1-S2-C14-C15 118°; C15-C16-N17-N18 161°; N17-N18-C19-C20 -144°,21.79

**O=C1[C@H](CCl)CC[C@H]1c1ccco1**

conformer,shape,relative energy (kJ/mol)
1,C2-C3-C4-Cl5 -64°; C7-C8-C9-C10 -126°,0.00
2,C2-C3-C4-Cl5 176°; C7-C8-C9-C10 -126°,0.75
3,C2-C3-C4-Cl5 175°; C7-C8-C9-C10 125°,1.93
4,C2-C3-C4-Cl5 175°; C7-C8-C9-C10 136°,5.85
5,C2-C3-C4-Cl5 176°; C7-C8-C9-C10 -129°,8.05